Geometry (computed, isolated molecules, Å, at the energy minimum):

22
C6H11NO3S
H -1.515 1.124 -1.306
H -1.987 -3.769 0.230
N 0.156 -1.705 -0.414
H 2.010 -0.814 -0.603
O 0.047 -3.394 1.119
O -1.680 -3.004 -0.269
C -1.022 0.470 -0.584
C -0.558 -0.796 -1.299
H -1.739 0.224 0.199
H 1.308 3.534 0.192
O -0.382 2.403 0.599
H 0.879 1.481 -0.733
C 0.619 3.316 1.013
S 0.978 0.220 1.309
C 1.345 -1.162 0.187
H 0.107 4.227 1.308
H 1.188 2.927 1.858
H 0.127 -0.530 -2.108
C 0.128 1.237 0.033
H -1.400 -1.319 -1.735
C -0.448 -2.743 0.228
H 1.837 -1.928 0.776
SMILES: CO[C@@H]1CCN(C(=O)O)CS1

34
C12H16N2O3S
H -2.542 -2.245 -0.443
N 2.277 1.631 0.053
H 1.058 -3.464 -0.692
C 2.110 3.550 1.542
C 0.125 2.486 0.756
H -0.813 -4.777 -3.376
C 1.519 2.530 0.792
C -0.931 -0.528 -1.631
H 3.200 1.470 0.416
C -0.067 -4.202 -2.837
H -0.798 0.464 -2.045
C -0.661 3.402 1.429
H 3.190 3.613 1.579
N -1.490 -0.470 -0.303
C -1.037 0.456 0.599
O -0.720 -3.638 -1.714
C 0.135 -2.906 -0.878
H 0.070 -2.185 1.138
C -0.057 4.407 2.174
C 1.332 4.472 2.226
H 0.742 -4.864 -2.518
O -1.158 0.377 1.795
O -0.451 1.502 -0.047
H -1.736 3.311 1.372
H -1.605 -1.105 -2.259
C -0.608 -2.655 0.425
H 1.809 0.775 -0.203
S 0.701 -1.340 -1.650
C -1.841 -1.776 0.246
H -0.662 5.124 2.708
H 0.340 -3.424 -3.484
H -2.333 -1.619 1.200
H 1.815 5.249 2.802
H -0.912 -3.622 0.827
SMILES: CO[C@@H]1CCN(C(=O)Oc2ccccc2N)CS1

33
C10H15ClF3NO3
O -1.088 1.224 3.794
C 0.823 0.589 1.040
N -1.198 0.616 -0.886
H -1.692 -0.741 0.612
C 1.106 -1.347 -0.679
H -2.082 -0.907 -2.069
C 1.174 -0.877 0.786
C -0.611 0.889 1.492
C -1.621 0.335 0.482
C 3.095 -0.278 -1.375
H 1.013 1.169 0.142
H 0.554 -1.532 1.400
C -1.091 -0.527 -1.795
C -0.914 0.291 2.847
H -0.713 1.969 1.565
H 3.606 -1.246 -1.371
H 3.469 0.321 -2.200
C -0.278 -1.682 -1.228
H -0.150 -2.381 -2.057
F -1.211 2.091 -2.588
F -3.118 1.557 -1.759
C -1.807 1.733 -1.453
O -1.020 -0.891 3.065
H 1.677 -2.286 -0.694
H -0.831 -2.223 -0.460
H -2.612 0.744 0.689
H -0.603 -0.169 -2.696
Cl 1.945 1.268 2.280
H 3.311 0.238 -0.436
F -1.767 2.770 -0.610
H 2.197 -1.027 1.125
O 1.707 -0.442 -1.583
H -1.268 0.750 4.617
SMILES: CO[C@@H]1CCN(C(F)(F)F)C[C@@H](C(=O)O)[C@@H](Cl)C1